Reaction enthalpies from bond strengths (calculated, gas phase, 298.15 K, bond dissociation enthalpies in kcal/mol, ±0.5 kcal/mol)

C#CCC=CC=N + hydrogen peroxide (OO) -> N=CO + C#CCC=CO
Broken: C-C in C#CCC=CC=N 104.5, O-O in hydrogen peroxide (OO) 50.1
Formed: C-O in N=CO 108.2, C-O in C#CCC=CO 109.3
ΔH = 154.6 - 217.5 = -62.9 kcal/mol

C#CCC=CC=NC(C)(C)C + hydrogen sulfide (S) -> methanethiol (CS) + C#CCC=CC=NC(C)C
Broken: C-C in C#CCC=CC=NC(C)(C)C 68.5, S-H in hydrogen sulfide (S) 90.9
Formed: C-S in methanethiol (CS) 74.4, C-H in C#CCC=CC=NC(C)C 79.5
ΔH = 159.4 - 153.9 = 5.5 kcal/mol